Dissociation curves, computed (isolated molecules, molecules kept rigid in the shapes that they have in contact, zero with the same shapes far apart, ±0.004 eV)

N/N=C/CCl and N-methylacetamide, CNC(C)=O, H···O

distance (Å): energy (eV)
- 1.55: -0.124
- 1.75: -0.304
- 1.95: -0.343
- 2.15: -0.322
- 2.35: -0.280
- 2.65: -0.215
- 2.95: -0.160
- 3.45: -0.099
- 3.95: -0.064
- 4.95: -0.030
- 5.95: -0.016
- 7.95: -0.007

O=C(Br)[C@@H]1CO1 and trimethylamine, CN(C)C, Br···N

- 3.02: -0.222
- 3.22: -0.332
- 3.42: -0.357
- 3.62: -0.341
- 3.82: -0.306
- 4.12: -0.245
- 4.42: -0.188
- 4.92: -0.116
- 5.42: -0.071
- 6.42: -0.026
- 7.42: -0.012
- 9.42: -0.004

O=C1CCCO1 and hydrogen sulfide, S, C···S

- 3.05: -0.086
- 3.25: -0.164
- 3.45: -0.182
- 3.65: -0.172
- 3.85: -0.152
- 4.15: -0.119
- 4.45: -0.091
- 4.95: -0.058
- 5.45: -0.038
- 6.45: -0.018
- 7.45: -0.010
- 9.45: -0.004

acetate, CC(=O)[O-] and fluorobenzene, Fc1ccccc1, O···C

- 2.70: -0.371
- 2.90: -0.572
- 3.10: -0.618
- 3.30: -0.592
- 3.50: -0.538
- 3.80: -0.446
- 4.10: -0.364
- 4.60: -0.260
- 5.10: -0.190
- 6.10: -0.108
- 7.10: -0.065
- 9.10: -0.032

bromomethane, CBr and carbon dioxide, O=C=O, Br···C

- 3.00: -0.031
- 3.20: -0.093
- 3.40: -0.106
- 3.60: -0.099
- 3.80: -0.085
- 4.10: -0.063
- 4.40: -0.045
- 4.90: -0.026
- 5.40: -0.015
- 6.40: -0.006
- 7.40: -0.003
- 9.40: -0.001

CC(C)[C@@H](O)Cl and ethanol, CCO, H···O

- 1.42: -0.161
- 1.62: -0.398
- 1.82: -0.449
- 2.02: -0.423
- 2.22: -0.368
- 2.52: -0.281
- 2.82: -0.207
- 3.32: -0.124
- 3.82: -0.075
- 4.82: -0.032
- 5.82: -0.015
- 7.82: -0.005